## Bonds broken and formed, calculated (gas phase, 298.15 K, bond dissociation enthalpies in kJ/mol, machine-learned potential, ±2 kJ/mol)

O=CCOC(=O)CC1CC1 + hydrogen peroxide (OO) → O=CCO + O=C(CC1CC1)OO; broken C-O in O=CCOC(=O)CC1CC1 334.6, O-O in hydrogen peroxide (OO) 209.5; formed C-O in O=CCO 369.5, O-O in O=C(CC1CC1)OO 191.0; ΔH 544.1 - 560.5 = -16.4 kJ/mol